## Reaction energies, computed (gas phase, 298.15 K, ±0.5 to 1 kcal/mol)

reaction: type | reaction enthalpy (kcal/mol) | ΔG (kcal/mol)
CSc1cccnc1-c1ccc([N+](=O)[O-])cc1 + hydrogen peroxide, OO -> CS(=O)c1cccnc1-c1ccc([N+](=O)[O-])cc1 + water, O: oxidation of the sulfur atom with hydrogen peroxide | -50.6 | -48.9
CSc1cccnc1-c1ccc([N+](=O)[O-])cc1 + chlorine, ClCl -> CSc1ccc(Cl)nc1-c1ccc([N+](=O)[O-])cc1 + hydrogen chloride, Cl: chlorination of the aromatic ring | -29.9 | -29.5
CSc1cccnc1-c1ccc([N+](=O)[O-])cc1 + chlorine, ClCl -> O=[N+]([O-])c1ccc(-c2ncccc2SCCl)cc1 + hydrogen chloride, Cl: chlorination of a saturated carbon | -26.4 | -25.5
CSc1cccnc1-c1ccc([N+](=O)[O-])cc1 + nitric acid, O[N+](=O)[O-] -> CSc1c([N+](=O)[O-])ccnc1-c1ccc([N+](=O)[O-])cc1 + water, O: nitration of the aromatic ring with nitric acid | -22.2 | -21.1
N#CCSCCO + chlorine, ClCl -> N#CC(Cl)SCCO + hydrogen chloride, Cl: chlorination of a saturated carbon | -22.7 | -22.2
N#CCSCCO -> N#CCSCC=O + hydrogen, [H][H]: loss of hydrogen from the alcohol | 18.7 | 9.7
N#CCSCCO + hydrogen peroxide, OO -> N#CCS(=O)CCO + water, O: oxidation of the sulfur atom with hydrogen peroxide | -51.2 | -49.6
N#CCSCCO + chlorine, ClCl -> N#CCSCC(O)Cl + hydrogen chloride, Cl: chlorination of a saturated carbon | -33.3 | -32.8
C#CCNC(=O)NCNC(C)=O + hydrogen, [H][H] -> C=CCNC(=O)NCNC(C)=O: hydrogenation of the C#C bond to C=C | -42.2 | -33.3
C#CCNC(=O)NCNC(C)=O + chlorine, ClCl -> C#CCNC(=O)NCNC(=O)CCl + hydrogen chloride, Cl: chlorination of a saturated carbon | -26.1 | -24.5
C#CCNC(=O)NCNC(C)=O + chlorine, ClCl -> C#CCNC(=O)NC(Cl)NC(C)=O + hydrogen chloride, Cl: chlorination of a saturated carbon | -27.3 | -26.7
C#CCNC(=O)NCNC(C)=O + water, O -> aminomethylacetylene, C#CCN + CC(=O)NCNC(=O)O: hydrolysis of the C(=O)-N bond | 3.2 | 1.6
C=CC(COC)NC=Cc1ccncc1 + hydrogen, [H][H] -> C=CC(COC)NCCc1ccncc1: hydrogenation of the C=C bond | -20.4 | -11.8
C=CC(COC)NC=Cc1ccncc1 + water, O -> C=CC(COC)NC(O)Cc1ccncc1: addition of water to the C=C bond | -7.2 | 4.1
C=CC(COC)NC=Cc1ccncc1 + nitric acid, O[N+](=O)[O-] -> C=CC(COC)NC=Cc1ccnc([N+](=O)[O-])c1 + water, O: nitration of the aromatic ring with nitric acid | -29.1 | -27.5
C=CC(COC)NC=Cc1ccncc1 + bromine, BrBr -> C=CC(COC)NC(Br)C(Br)c1ccncc1: addition of bromine to the C=C bond | -22.1 | -10.2